## Bond dissociation enthalpies, computed (isolated molecules, 298.15 K, ±0.5 kcal/mol)

### CC(=O)CP

bond: radicals formed | bond dissociation enthalpy (kcal/mol)
C-H: [CH2]C(=O)CP + [H] | 96.3
C-H: CC(=O)[CH]P + [H] | 89.9
C-C: [CH3] + O=[C]CP | 84.3
P-H: CC(=O)C[PH] + [H] | 81.8
C-C: C[C]=O + [CH2]P | 80.0
C-P: [CH2]C(C)=O + [PH2] | 65.8

### CN(C)c1csc(S)n1

C-H: CN(C)c1[c]sc(S)n1 + [H] | 108.5
C-N: C[N]C + Sc1n[c]cs1 | 100.2
C-H: [CH2]N(C)c1csc(S)n1 + [H] | 91.9
C-S: CN(C)c1cs[c]n1 + [SH] | 86.6
S-H: CN(C)c1csc([S])n1 + [H] | 74.6
C-N: [CH3] + C[N]c1csc(S)n1 | 69.0

### Cc1ccc(COP(=O)(O)O)cc1

O-P: Cc1ccc(CO[P](=O)O)cc1 + [OH] | 123.7
O-H: Cc1ccc(COP([O])(=O)O)cc1 + [H] | 115.1
O-P: Cc1ccc(C[O])cc1 + O=[P](O)O | 113.7
C-H: Cc1c[c]c(COP(=O)(O)O)cc1 + [H] | 113.1
C-H: Cc1[c]cc(COP(=O)(O)O)cc1 + [H] | 112.9
C-C: Cc1cc[c]cc1 + [CH2]OP(=O)(O)O | 104.0
C-C: [CH3] + O=P(O)(O)OCc1cc[c]cc1 | 104.0
C-H: [CH2]c1ccc(COP(=O)(O)O)cc1 + [H] | 89.7
C-H: Cc1ccc([CH]OP(=O)(O)O)cc1 + [H] | 87.5
C-O: [CH2]c1ccc(C)cc1 + [O]P(=O)(O)O | 81.1